# Electron affinities of radicals (calculated, isolated molecules, 298.15 K, ±1.8 kJ/mol)

radical	anion	electron affinity (kJ/mol)
[O]B(O)C=CCl	[O-]B(O)C=CCl	332.8